# Calculated reaction energies (isolated molecules, 298.15 K, from a machine-learned potential, ±0.5 kcal/mol)

reaction: ΔH (kcal/mol); ΔG (kcal/mol)
- O=C(CCl)OO + methane, C ⇌ peracetic acid, CC(=O)OO + chloromethane, CCl: -3.4; -5.0